## Geometry of CC(C)([C@H](Br)[Si@](C)(CF)CCl)n1ncnc1[C@@](Cl)(B(O)O)[N+](=O)[O-], C10H17BBrCl2FN4O4Si (computed, isolated molecules, Å, at the energy minimum)

Rotational constants (GHz): 0.260, 0.116, 0.102

41
CC(C)([C@H](Br)[Si@](C)(CF)CCl)n1ncnc1[C@@](Cl)(B(O)O)[N+](=O)[O-] C10H17BBrCl2FN4O4Si
O -0.657 -1.753 1.702
H 0.215 -1.469 3.614
C -2.887 -0.429 -0.591
Br 0.081 2.691 -2.557
H -0.969 1.126 1.568
O 0.192 -3.566 0.871
H 2.400 1.151 -2.294
H 3.484 -2.045 4.224
O 3.321 -2.061 3.278
C 0.252 -1.416 -1.510
H -0.838 0.445 -2.759
H -0.621 -1.582 -0.886
Cl -4.612 2.517 -0.728
H 1.658 -0.010 -3.403
B 2.033 -1.801 2.988
H -0.994 2.776 0.928
H -2.648 3.396 -1.683
N 1.997 0.531 1.976
H -2.490 2.026 1.504
C -0.428 0.916 -1.865
H -2.448 -1.155 0.093
H -3.297 2.058 -2.633
C -3.059 2.393 -1.625
C -1.550 1.840 0.983
C 1.965 0.159 -2.372
N 0.277 -2.435 1.280
H -0.043 -1.622 -2.537
H 2.210 2.660 1.837
H 1.035 -2.122 -1.251
O 1.088 -1.698 3.945
N 1.222 0.375 -0.077
H 2.714 -0.585 -2.100
C 1.563 -0.308 1.047
Si -1.926 1.196 -0.714
Cl 2.829 -2.624 0.427
H -3.910 -0.237 -0.264
F -2.956 -1.017 -1.869
N 1.474 1.688 0.134
C 1.927 1.734 1.368
C 0.760 0.019 -1.447
C 1.638 -1.761 1.395